Reaction enthalpies from bond strengths, computed (gas phase, 298.15 K, bond dissociation enthalpies in kJ/mol, ±1.8 kJ/mol)

CC(CC#N)=[N+]=[N-] + hydrogen ([H][H]) -> CC(C)=[N+]=[N-] + hydrogen cyanide (C#N)
Broken: C-C in CC(CC#N)=[N+]=[N-] 372.7, H-H in hydrogen ([H][H]) 435.4
Formed: C-H in CC(C)=[N+]=[N-] 301.4, C-H in hydrogen cyanide (C#N) 528.3
ΔH = 808.1 - 829.7 = -21.6 kJ/mol

CC(CO)=[N+]=[N-] + chloromethane (CCl) -> methane (C) + CC(=[N+]=[N-])C(O)Cl
Broken: H-C in CC(CO)=[N+]=[N-] 288.5, C-Cl in chloromethane (CCl) 349.7
Formed: H-C in methane (C) 438.0, C-Cl in CC(=[N+]=[N-])C(O)Cl 231.9
ΔH = 638.2 - 669.9 = -31.7 kJ/mol

CC(N)=[N+]=[N-] + hydrogen ([H][H]) -> [N-]=[N+]=CN + methane (C)
Broken: C-C in CC(N)=[N+]=[N-] 301.1, H-H in hydrogen ([H][H]) 435.4
Formed: C-H in [N-]=[N+]=CN 342.4, C-H in methane (C) 438.0
ΔH = 736.5 - 780.4 = -43.9 kJ/mol

CC(O)=[N+]=[N-] + ammonia (N) -> methylamine (CN) + [N-]=[N+]=CO
Broken: C-C in CC(O)=[N+]=[N-] 316.4, N-H in ammonia (N) 448.6
Formed: C-N in methylamine (CN) 352.4, C-H in [N-]=[N+]=CO 353.4
ΔH = 765.0 - 705.8 = 59.2 kJ/mol

COC(C)=[N+]=[N-] + water (O) -> methanol (CO) + COC=[N+]=[N-]
Broken: C-C in COC(C)=[N+]=[N-] 314.0, O-H in water (O) 496.4
Formed: C-O in methanol (CO) 384.1, C-H in COC=[N+]=[N-] 350.6
ΔH = 810.4 - 734.7 = 75.7 kJ/mol